Heats of reaction, computed (gas phase, 298.15 K, from a machine-learned potential, ±2 kJ/mol):

reaction: type; ΔH (kJ/mol); ΔG (kJ/mol)
Nc1cc(O)on1 + ClCl -> Nc1noc(O)c1Cl + Cl: chlorination of the aromatic ring; -102; -101